Calculated bond lengths and angles (isolated molecules, atoms numbered as in the SMILES, hydrogens last)

**O=N[C@@H](CCl)C[C@@H]1CO1**

| bond | length (Å) |
| --- | --- |
| O1=N2 | 1.205 |
| N2-C3 | 1.495 |
| C3-C4 | 1.512 |
| C4-Cl5 | 1.785 |
| C3-C6 | 1.530 |
| C6-C7 | 1.500 |
| C7-C8 | 1.460 |
| C8-O9 | 1.431 |
| O9-C7 | 1.431 |

| angle | value (degrees) |
| --- | --- |
| O1-N2-C3 | 113.3 |
| N2-C3-C4 | 107.7 |
| N2-C3-C6 | 105.8 |
| C4-C3-C6 | 112.2 |
| C3-C4-Cl5 | 110.3 |
| C3-C6-C7 | 112.1 |
| C6-C7-C8 | 121.5 |
| C6-C7-O9 | 116.2 |
| C8-C7-O9 | 59.3 |
| C7-C8-O9 | 59.3 |
| C8-O9-C7 | 61.4 |

**O=N[C@@H](CCl)C[C@H]1CO1**

| bond | length (Å) |
| --- | --- |
| O1=N2 | 1.205 |
| N2-C3 | 1.493 |
| C3-C4 | 1.514 |
| C4-Cl5 | 1.784 |
| C3-C6 | 1.532 |
| C6-C7 | 1.502 |
| C7-C8 | 1.460 |
| C8-O9 | 1.431 |
| O9-C7 | 1.433 |

| angle | value (degrees) |
| --- | --- |
| O1-N2-C3 | 113.4 |
| N2-C3-C4 | 107.8 |
| N2-C3-C6 | 106.8 |
| C4-C3-C6 | 112.1 |
| C3-C4-Cl5 | 110.4 |
| C3-C6-C7 | 114.2 |
| C6-C7-C8 | 120.5 |
| C6-C7-O9 | 115.3 |
| C8-C7-O9 | 59.3 |
| C7-C8-O9 | 59.4 |
| C8-O9-C7 | 61.3 |

**O=NC(CCl)CCl**

| bond | length (Å) |
| --- | --- |
| O1=N2 | 1.204 |
| N2-C3 | 1.501 |
| C3-C4 | 1.511 |
| C4-Cl5 | 1.783 |
| C3-C6 | 1.516 |
| C6-Cl7 | 1.783 |

| angle | value (degrees) |
| --- | --- |
| O1-N2-C3 | 114.1 |
| N2-C3-C4 | 113.3 |
| N2-C3-C6 | 106.6 |
| C4-C3-C6 | 115.4 |
| C3-C4-Cl5 | 109.7 |
| C3-C6-Cl7 | 111.4 |

**O=N[C@@H](CCl)C[N+](=O)[O-]**

| bond | length (Å) |
| --- | --- |
| O1=N2 | 1.201 |
| N2-C3 | 1.507 |
| C3-C4 | 1.514 |
| C4-Cl5 | 1.783 |
| C3-C6 | 1.512 |
| C6-N7 | 1.497 |
| N7=O8 | 1.216 |
| N7-O9 | 1.223 |

| angle | value (degrees) |
| --- | --- |
| O1-N2-C3 | 114.0 |
| N2-C3-C4 | 113.5 |
| N2-C3-C6 | 108.1 |
| C4-C3-C6 | 116.6 |
| C3-C4-Cl5 | 109.8 |
| C3-C6-N7 | 112.9 |
| C6-N7-O8 | 116.7 |
| C6-N7-O9 | 117.5 |
| O8-N7-O9 | 125.7 |